Computed vibrations (gas phase, harmonic)

CCC(=O)/C=C/CC=O, C7H10O2

Vibrational wavenumbers, cm⁻¹: 37, 65, 86, 120, 140, 182, 218, 261, 288, 340, 492, 532, 626, 694, 714, 791, 805, 868, 910, 1002, 1012, 1031, 1095, 1096, 1126, 1206, 1232, 1289, 1292, 1325, 1364, 1396, 1417, 1423, 1450, 1470, 1501, 1508, 1701, 1739, 1783, 2938, 3014, 3037, 3056, 3074, 3075, 3134, 3140, 3166, 3184
Zero-point energy: 4.243 eV
Entropy at 298.15 K (vibrations below 60 cm^-1 counted as 60): 422.7 J/(mol K)
Rotational constants (GHz): 3.496, 0.679, 0.602

CCC(=O)/C=C\CC=O, C7H10O2

Vibrational wavenumbers, cm⁻¹: 20, 66, 79, 116, 153, 209, 213, 253, 330, 347, 500, 548, 651, 672, 738, 771, 827, 844, 943, 1001, 1007, 1057, 1066, 1078, 1094, 1154, 1225, 1243, 1285, 1328, 1380, 1407, 1421, 1423, 1458, 1464, 1501, 1508, 1672, 1745, 1784, 2940, 3027, 3039, 3056, 3062, 3065, 3134, 3138, 3165, 3184
Zero-point energy: 4.239 eV
Entropy at 298.15 K (vibrations below 60 cm^-1 counted as 60): 418.9 J/(mol K)
Rotational constants (GHz): 6.081, 0.633, 0.580

C[S@@](=O)CC(=O)C[C@H](O)c1ccc(F)cc1, C11H13FO3S

Vibrational wavenumbers, cm⁻¹: 31, 54, 58, 83, 102, 137, 149, 195, 205, 222, 257, 284, 297, 338, 348, 392, 411, 420, 441, 465, 524, 545, 560, 597, 638, 644, 687, 711, 725, 757, 826, 832, 843, 862, 900, 934, 952, 960, 979, 990, 1010, 1034, 1072, 1102, 1122, 1133, 1178, 1190, 1210, 1227, 1251, 1265, 1279, 1323, 1326, 1341, 1355, 1410, 1438, 1443, 1446, 1448, 1461, 1472, 1551, 1643, 1658, 1740, 3031, 3047, 3062, 3068, 3093, 3141, 3154, 3160, 3191, 3207, 3217, 3220, 3752
Zero-point energy: 6.127 eV
Entropy at 298.15 K (vibrations below 60 cm^-1 counted as 60): 523.8 J/(mol K)
Rotational constants (GHz): 0.618, 0.407, 0.302

CC(C)(C)c1ncccc1C(=O)c1ccccc1, C16H17NO

Vibrational wavenumbers, cm⁻¹: 30, 48, 54, 60, 117, 143, 162, 202, 218, 252, 261, 268, 284, 294, 349, 360, 368, 402, 411, 436, 445, 492, 554, 562, 602, 624, 647, 692, 700, 720, 770, 798, 810, 829, 865, 868, 942, 950, 958, 958, 968, 971, 998, 1001, 1016, 1017, 1044, 1047, 1054, 1085, 1101, 1111, 1162, 1175, 1181, 1198, 1235, 1243, 1245, 1286, 1306, 1318, 1335, 1351, 1400, 1401, 1429, 1463, 1475, 1482, 1484, 1490, 1495, 1507, 1519, 1526, 1532, 1603, 1629, 1630, 1646, 1723, 3030, 3036, 3040, 3103, 3104, 3111, 3137, 3139, 3147, 3170, 3177, 3184, 3192, 3199, 3207, 3212, 3212
Zero-point energy: 7.922 eV
Entropy at 298.15 K (vibrations below 60 cm^-1 counted as 60): 534.0 J/(mol K)
Rotational constants (GHz): 0.714, 0.302, 0.263

C=Cc1cnnc2cc(NS(=O)(=O)[C@@H]3CCOCN3)ncc12, C13H15N5O3S

Vibrational wavenumbers, cm⁻¹: 9, 29, 48, 66, 83, 108, 123, 138, 158, 185, 212, 232, 246, 263, 275, 284, 304, 327, 345, 389, 408, 444, 458, 484, 491, 496, 521, 536, 560, 579, 614, 628, 647, 704, 724, 745, 795, 816, 820, 854, 862, 876, 885, 908, 925, 926, 947, 956, 959, 979, 1006, 1012, 1041, 1066, 1069, 1085, 1105, 1116, 1152, 1170, 1186, 1202, 1215, 1225, 1281, 1289, 1292, 1313, 1326, 1338, 1339, 1352, 1358, 1380, 1382, 1392, 1413, 1420, 1444, 1467, 1478, 1483, 1502, 1504, 1516, 1528, 1574, 1615, 1657, 1678, 2984, 3009, 3054, 3072, 3118, 3122, 3143, 3154, 3168, 3178, 3204, 3208, 3250, 3494, 3634
Zero-point energy: 7.820 eV
Entropy at 298.15 K (vibrations below 60 cm^-1 counted as 60): 590.1 J/(mol K)
Rotational constants (GHz): 0.514, 0.131, 0.118

C=C(CO/C=C/CC)c1ccc(C(F)(F)F)cc1, C14H15F3O

Vibrational wavenumbers, cm⁻¹: 6, 21, 33, 44, 67, 91, 111, 137, 155, 159, 214, 231, 256, 275, 299, 346, 369, 404, 410, 429, 431, 485, 505, 576, 581, 586, 612, 645, 669, 716, 745, 773, 784, 808, 818, 851, 864, 930, 935, 960, 976, 981, 991, 1007, 1035, 1039, 1054, 1091, 1097, 1136, 1142, 1162, 1175, 1206, 1212, 1226, 1261, 1289, 1312, 1318, 1344, 1352, 1358, 1362, 1384, 1405, 1413, 1437, 1463, 1492, 1505, 1513, 1519, 1561, 1620, 1667, 1687, 1707, 2998, 3029, 3036, 3057, 3071, 3112, 3119, 3154, 3176, 3194, 3195, 3198, 3212, 3215, 3244
Zero-point energy: 7.119 eV
Entropy at 298.15 K (vibrations below 60 cm^-1 counted as 60): 567.6 J/(mol K)
Rotational constants (GHz): 0.729, 0.159, 0.138